Relaxed molecules: calculated positions (Å); atoms in no particular order

17
C6H9NSi
H 0.207 2.264 -0.129
H -0.549 2.197 1.462
C 0.129 -0.627 -0.189
C -1.772 0.829 -0.922
H -0.568 -1.772 -2.590
C 1.294 -0.335 0.406
H 1.002 -2.976 -1.204
H 2.175 -0.960 0.350
H 2.130 1.557 1.079
C -0.033 1.609 0.708
C -0.897 0.440 0.186
H 1.184 0.694 2.279
C 1.247 0.934 1.215
H -1.542 0.052 0.979
H -1.339 -2.893 -0.618
Si -0.214 -2.142 -1.209
N -2.454 1.131 -1.805

Bonds of each atom but hydrogen, with their lengths:
C3: C6 1.340, C11 1.527, Si16 1.858
C4: C11 1.464, N17 1.156
C6: C3 1.340, H8 1.082, C13 1.506
C10: H1 1.090, H2 1.087, C11 1.545, C13 1.533
C11: C3 1.527, C4 1.464, C10 1.545, H14 1.093
C13: C6 1.506, H9 1.089, C10 1.533, H12 1.093
Si16: C3 1.858, H5 1.473, H7 1.475, H15 1.476
N17: C4 1.156

Double bond: C3=C6
Triple bond: C4#N17

SMILES: N#C[C@@H]1CCC=C1[SiH3]

Atoms in the order of the SMILES: N17, C4, C11, C10, C13, C6, C3, Si16

---

30
C12H18
H 3.203 -2.496 -1.444
H -1.432 2.747 0.526
H -3.709 -0.116 1.288
H 2.545 0.554 -2.093
C -1.786 0.261 -0.581
H -0.011 -0.663 1.388
H -0.962 2.221 2.147
H 2.059 -2.668 -0.126
C 0.654 -0.119 -1.146
H -2.787 0.252 -1.001
H 0.081 1.877 0.766
C -0.792 -0.053 -1.421
H 4.437 0.539 1.205
H -3.127 1.062 2.471
H 1.206 0.180 -3.281
C -1.708 0.625 0.890
C 2.513 -1.943 -0.804
H -1.588 -1.424 1.587
C 1.431 -1.308 -1.656
H 1.005 0.283 -0.209
C -0.956 1.945 1.091
C -3.135 0.803 1.411
H 0.853 -2.028 -2.219
H -1.069 -0.297 -2.443
C -1.039 -0.489 1.701
C 3.276 -0.980 -0.013
H -3.649 1.600 0.870
H -1.029 -0.225 2.761
C 3.889 -0.167 0.632
C 1.625 0.027 -2.298

Bonds of each atom but hydrogen, with their lengths:
C5: H10 1.086, C12 1.339, C16 1.517
C9: C12 1.473, C19 1.509, H20 1.078, C30 1.514
C12: C5 1.339, C9 1.473, H24 1.087
C16: C5 1.517, C21 1.532, C22 1.530, C25 1.532
C17: H1 1.092, H8 1.092, C19 1.517, C26 1.461
C19: C9 1.509, C17 1.517, H23 1.081, C30 1.494
C21: H2 1.090, H7 1.091, H11 1.089, C16 1.532
C22: H3 1.090, H14 1.091, C16 1.530, H27 1.092
C25: H6 1.089, C16 1.532, H18 1.090, H28 1.092
C26: C17 1.461, C29 1.205
C29: H13 1.062, C26 1.205
C30: H4 1.080, C9 1.514, H15 1.079, C19 1.494

Double bond: C5=C12
Triple bond: C26#C29

C12=C5 Z: C9 and C16 on the same side

SMILES: C#CC[C@@H]1C[C@H]1/C=C\C(C)(C)C

Atoms in the order of the SMILES: C29, C26, C17, C19, C30, C9, C12, C5, C16, C25, C22, C21

---

23
C9H10O3S
C 0.843 1.024 -0.562
H -0.849 -1.583 4.120
C -0.008 -1.678 0.953
C -0.210 -0.923 2.072
O 0.430 -2.599 -1.178
C 0.396 -1.471 -0.430
H 0.164 -3.345 -0.630
C -1.235 3.061 -1.688
H -2.074 3.342 -2.320
H -0.862 -4.040 2.920
O -0.266 -2.999 1.241
H -0.868 3.942 -1.166
S 0.033 2.402 -2.785
C 0.751 -0.332 -1.075
O 0.545 1.387 0.568
H -1.561 2.316 -0.967
C -0.626 -3.062 2.546
C -0.608 -1.826 3.101
H 2.174 1.691 -2.132
H 1.590 2.967 -1.032
H 1.001 -0.470 -2.118
C 1.320 2.057 -1.564
H -0.082 0.140 2.125

Bonds of each atom but hydrogen, with their lengths:
C1: C14 1.453, O15 1.224, C22 1.516
C3: C4 1.365, C6 1.456, O11 1.376
C4: C3 1.365, C18 1.426, H23 1.072
O5: C6 1.354, H7 0.963
C6: C3 1.456, O5 1.354, C14 1.356
C8: H9 1.087, H12 1.088, S13 1.802, H16 1.087
O11: C3 1.376, C17 1.355
S13: C8 1.802, C22 1.807
C14: C1 1.453, C6 1.356, H21 1.081
O15: C1 1.224
C17: H10 1.073, O11 1.355, C18 1.355
C18: H2 1.075, C4 1.426, C17 1.355
C22: C1 1.516, S13 1.807, H19 1.089, H20 1.088

Double bonds: C1=O15, C6=C14
Aromatic bonds: C3:C4, C3:O11, C4:C18, O11:C17, C17:C18

C14=C6 E: C1 and O5 on opposite sides

SMILES: CSCC(=O)/C=C(/O)c1ccco1

Atoms in the order of the SMILES: C8, S13, C22, C1, O15, C14, C6, O5, C3, C4, C18, C17, O11

---

29
C13H13NO2
H -0.785 -1.123 5.954
O 0.188 -1.473 -2.793
C -1.065 -0.825 3.962
O 1.434 0.170 -0.265
H 0.629 1.678 -2.256
H 1.793 2.624 -6.113
H -1.371 1.381 -0.723
C 1.847 1.842 -5.398
C -2.004 -0.488 2.983
C 1.922 0.950 -4.590
C 0.245 0.181 0.004
C 0.697 -0.495 2.347
H 2.281 -1.066 -4.076
N -1.475 -1.212 5.228
C -1.592 -0.161 1.702
C -0.077 0.858 -2.374
H 1.745 -0.494 2.081
C -0.771 0.536 -1.064
H -3.058 -0.493 3.229
H 1.028 -1.091 4.376
C -0.237 -0.157 1.363
H -1.447 -0.310 -1.195
C 0.642 -0.359 -2.914
C 1.974 -0.132 -3.612
H 2.692 0.118 -2.826
H -2.382 -0.887 5.511
H -0.806 1.164 -3.126
H -2.338 0.092 0.963
C 0.295 -0.825 3.626

Bonds of each atom but hydrogen, with their lengths:
O2: C23 1.209
C3: C9 1.398, N14 1.386, C29 1.401
O4: C11 1.219
C8: H6 1.061, C10 1.206
C9: C3 1.398, C15 1.385, H19 1.082
C10: C8 1.206, C24 1.459
C11: O4 1.219, C18 1.516, C21 1.481
C12: H17 1.081, C21 1.398, C29 1.381
N14: H1 1.006, C3 1.386, H26 1.004
C15: C9 1.385, C21 1.397, H28 1.080
C16: H5 1.088, C18 1.517, C23 1.513, H27 1.091
C18: H7 1.091, C11 1.516, C16 1.517, H22 1.091
C21: C11 1.481, C12 1.398, C15 1.397
C23: O2 1.209, C16 1.513, C24 1.521
C24: C10 1.459, H13 1.087, C23 1.521, H25 1.094
C29: C3 1.401, C12 1.381, H20 1.082

Double bonds: O2=C23, O4=C11
Triple bond: C8#C10
Aromatic bonds: C3:C9, C3:C29, C9:C15, C12:C21, C12:C29, C15:C21

SMILES: C#CCC(=O)CCC(=O)c1ccc(N)cc1

Atoms in the order of the SMILES: C8, C10, C24, C23, O2, C16, C18, C11, O4, C21, C15, C9, C3, N14, C29, C12

---

16
C5H8O2S
C 0.555 0.554 1.965
C 0.593 1.697 2.646
H 0.454 -0.204 -2.839
C -0.523 0.218 0.985
H -1.130 -0.617 1.349
S -0.462 -2.415 -2.730
C -0.515 -0.624 -2.588
H 0.717 -2.557 -2.115
H -1.277 -0.275 -3.275
H 1.328 -0.190 2.105
H -1.202 1.054 0.830
C 0.024 -0.226 -0.346
H -0.163 2.459 2.511
H 1.383 1.900 3.354
O 1.142 -0.622 -0.551
O -0.924 -0.153 -1.302

Bonds of each atom but hydrogen, with their lengths:
C1: C2 1.331, C4 1.495, H10 1.082
C2: C1 1.331, H13 1.082, H14 1.080
C4: C1 1.495, H5 1.095, H11 1.088, C12 1.506
S6: C7 1.797, H8 1.337
C7: H3 1.086, S6 1.797, H9 1.084, O16 1.429
C12: C4 1.506, O15 1.204, O16 1.348
O15: C12 1.204
O16: C7 1.429, C12 1.348

Double bonds: C1=C2, C12=O15

SMILES: C=CCC(=O)OCS

Atoms in the order of the SMILES: C2, C1, C4, C12, O15, O16, C7, S6

---

19
C8H10O
C -0.992 -2.609 -3.116
C 0.256 1.592 2.317
H 1.010 1.894 -0.770
H 1.397 -0.369 0.784
H -1.137 -0.044 -2.242
C 0.306 1.704 3.772
H 0.404 0.720 4.229
C 0.279 -0.105 -0.725
H -1.695 -2.029 -3.699
H 0.400 -2.659 -1.548
C 0.166 1.347 -0.341
C 0.188 1.521 1.114
C -0.300 -2.057 -2.111
C -0.432 -0.669 -1.711
H -0.605 2.162 4.149
H -0.745 1.763 -0.765
H 1.152 2.313 4.085
O 1.216 -0.825 -0.046
H -0.866 -3.649 -3.378

Bonds of each atom but hydrogen, with their lengths:
C1: H9 1.082, C13 1.339, H19 1.080
C2: C6 1.460, C12 1.207
C6: C2 1.460, H7 1.089, H15 1.087, H17 1.088
C8: C11 1.506, C14 1.340, O18 1.363
C11: H3 1.093, C8 1.506, C12 1.466, H16 1.088
C12: C2 1.207, C11 1.466
C13: C1 1.339, H10 1.081, C14 1.451
C14: H5 1.081, C8 1.340, C13 1.451
O18: H4 0.964, C8 1.363

Double bonds: C1=C13, C8=C14
Triple bond: C2#C12

C14=C8 Z: C13 and O18 on the same side

SMILES: C=C/C=C(\O)CC#CC

Atoms in the order of the SMILES: C1, C13, C14, C8, O18, C11, C12, C2, C6

---

23
C6H14NOP
C 1.213 -2.058 2.183
C -0.596 0.349 -1.651
H -1.161 -0.782 1.260
C -1.372 2.559 -1.776
C -0.053 -0.802 -2.445
H -0.656 2.926 -1.044
N -0.816 0.406 -0.402
H -1.537 3.295 -2.556
H -2.302 2.323 -1.263
H 1.171 -2.995 1.630
H 0.354 -2.001 2.854
H 1.961 0.870 2.774
H 0.845 1.656 1.650
H -0.735 -1.651 -2.397
H 0.072 -0.507 -3.482
H -0.595 -1.706 -0.135
H 2.125 -2.063 2.780
H 0.217 0.549 2.886
H 0.906 -1.116 -2.038
P 1.259 -0.643 1.012
C -0.489 -0.756 0.400
C 1.045 0.737 2.200
O -0.860 1.409 -2.442

Bonds of each atom but hydrogen, with their lengths:
C1: H10 1.089, H11 1.091, H17 1.090, P20 1.837
C2: C5 1.500, N7 1.270, O23 1.349
C4: H6 1.088, H8 1.085, H9 1.088, O23 1.424
C5: C2 1.500, H14 1.090, H15 1.085, H19 1.088
N7: C2 1.270, C21 1.449
P20: C1 1.837, C21 1.855, C22 1.833
C21: H3 1.092, N7 1.449, H16 1.095, P20 1.855
C22: H12 1.089, H13 1.090, H18 1.092, P20 1.833
O23: C2 1.349, C4 1.424

Double bond: C2=N7

C2=N7 E: O23 and C21 on opposite sides

SMILES: CO/C(C)=N/CP(C)C

Atoms in the order of the SMILES: C4, O23, C2, C5, N7, C21, P20, C1, C22

---

22
C6H12FNO2
H -1.081 -1.024 -1.529
C -0.259 -1.909 0.957
H -2.379 1.023 -1.223
H 2.418 -1.659 1.168
C -0.816 2.299 -0.647
H 2.383 0.109 1.302
H 1.417 0.476 -0.672
N 0.555 -0.723 0.730
F 1.404 -1.413 -1.342
H -1.236 -1.797 0.493
H 0.212 -2.818 0.569
H 1.591 -0.882 2.531
C -0.535 -0.092 -1.389
C 1.808 -0.801 1.467
H -0.251 0.265 -2.378
C 0.745 -0.377 -0.629
C -1.426 0.927 -0.700
O -1.571 3.149 0.078
O 0.207 2.642 -1.183
H -1.121 4.002 0.050
H -1.656 0.630 0.321
H -0.409 -2.025 2.029

Bonds of each atom but hydrogen, with their lengths:
C2: N8 1.456, H10 1.087, H11 1.095, H22 1.089
C5: C17 1.502, O18 1.348, O19 1.205
N8: C2 1.456, C14 1.456, C16 1.415
F9: C16 1.420
C13: H1 1.089, H15 1.089, C16 1.516, C17 1.519
C14: H4 1.094, H6 1.089, N8 1.456, H12 1.089
C16: H7 1.087, N8 1.415, F9 1.420, C13 1.516
C17: H3 1.091, C5 1.502, C13 1.519, H21 1.088
O18: C5 1.348, H20 0.965
O19: C5 1.205

Double bond: C5=O19

C16 [C@@H]: H7, F9, C13 clockwise seen from N8

SMILES: CN(C)[C@@H](F)CCC(=O)O

Atoms in the order of the SMILES: C2, N8, C14, C16, F9, C13, C17, C5, O19, O18